Calculated positions (Å) and forces (kcal/mol/Å, ±0.2), one bond to hydrogen stretched or pressed. Atoms in the order of the SMILES, hydrogens last

molecule                      bond     relaxed length (Å)  length (Å)  force on H, away from its neighbour (kcal/mol/Å)  energy above the relaxed shape (kcal/mol)
CS[C@H](O)/C=C/C(=O)c1ccncc1  C13–H24  1.081               0.953       152.4                                             8.7

CS[C@H](O)/C=C/C(=O)c1ccncc1

C1: at (2.941, 2.345, 0.241); force (0.5, 0.1, -0.2)
S2: at (3.152, 2.040, 2.005); force (0.1, 0.0, 0.1)
C3: at (2.190, 0.504, 2.176); force (0.0, -0.1, 0.6)
O4: at (2.771, -0.581, 1.494); force (0.0, -0.1, 0.0)
C5: at (0.795, 0.702, 1.700); force (0.1, -0.2, -0.1)
C6: at (0.254, 0.041, 0.674); force (0.3, -0.1, -0.2)
C7: at (-1.139, 0.337, 0.257); force (0.5, -0.9, -0.5)
O8: at (-1.742, 1.306, 0.679); force (-0.7, 1.2, 0.6)
C9: at (-1.805, -0.590, -0.714); force (1.0, -0.5, 0.4)
C10: at (-2.988, -0.182, -1.324); force (-0.4, -0.6, -0.6)
C11: at (-3.614, -1.044, -2.213); force (0.3, -0.3, 0.1)
N12: at (-3.152, -2.263, -2.515); force (-3.0, 3.2, -0.5)
C13: at (-2.024, -2.648, -1.918); force (-46.0, 134.8, 35.4)
C14: at (-1.314, -1.855, -1.022); force (-1.9, 2.7, 0.0)
H15: at (1.939, 2.700, 0.022); force (-0.3, 0.0, -0.2)
H16: at (3.152, 1.440, -0.323); force (0.0, 0.0, 0.1)
H17: at (3.666, 3.110, -0.027); force (-0.2, 0.0, 0.0)
H18: at (2.184, 0.338, 3.259); force (0.0, 0.0, -0.5)
H19: at (3.703, -0.598, 1.726); force (-0.2, 0.2, 0.0)
H20: at (0.211, 1.450, 2.221); force (0.1, -0.1, 0.0)
H21: at (0.828, -0.708, 0.149); force (-0.3, 0.4, 0.4)
H22: at (-3.399, 0.790, -1.099); force (0.0, 0.2, 0.1)
H23: at (-4.530, -0.750, -2.707); force (0.0, 0.1, 0.0)
H24: at (-1.711, -3.521, -2.137); force (49.9, -139.6, -35.2)
H25: at (-0.411, -2.240, -0.573); force (0.4, -0.3, 0.2)